# Tautomers (calculated, isolated molecules, 298.15 K, from a machine-learned potential, ±0.4 kcal/mol)

| tautomer A | tautomer B | ΔH (A to B) (kcal/mol) | ΔG (A to B) (kcal/mol) |
| --- | --- | --- | --- |
| CN(CC#N)C(O)=CCl | CN(CC#N)C(=O)CCl | -18.2 | -19.1 |
| CN(CC#N)C(O)=CF | CN(CC#N)C(=O)CF | -21.3 | -22.1 |